Electron affinities of radicals (computed, isolated molecules, 298.15 K, ±2 kJ/mol)

{"radical": "N#C[CH]CC(=O)N=CC#N", "anion": "N#CC=NC(=O)C[CH-]C#N", "electron_affinity_kj_per_mol": 244}
{"radical": "N#CC=NC(=O)[CH]CCO", "anion": "N#CC=NC(=O)[CH-]CCO", "electron_affinity_kj_per_mol": 305}
{"radical": "N#CC=NC(=O)[CH]CC#N", "anion": "N#CC=NC(=O)[CH-]CC#N", "electron_affinity_kj_per_mol": 319}
{"radical": "N#C[CH]C(=O)N=CCC#N", "anion": "N#C[CH-]C(=O)N=CCC#N", "electron_affinity_kj_per_mol": 325}
{"radical": "N#C[CH]C=NC(=O)CC#N", "anion": "N#C[CH-]C=NC(=O)CC#N", "electron_affinity_kj_per_mol": 367}